**Bond strengths of COc1cccc(Sc2cscn2)c1N(C)C, calculated (isolated molecules, 298.15 K, ±3 kJ/mol)**

bond: radicals formed, bond dissociation enthalpy (kJ/mol)
C-O: methyl radical ([CH3]) + CN(C)c1c([O])cccc1Sc1cscn1, 238.7
C-N: C[N]c1c(OC)cccc1Sc1cscn1 + methyl radical ([CH3]), 292.2
C-S: COc1ccc[c]c1N(C)C + [S]c1cscn1, 326.3
C-S: COc1cccc([S])c1N(C)C + [c]1cscn1, 343.0
C-H: [CH2]N(C)c1c(OC)cccc1Sc1cscn1 + hydrogen atom ([H]), 378.4
C-N: COc1[c]c(Sc2cscn2)ccc1 + C[N]C, 379.2
C-H: [CH2]Oc1cccc(Sc2cscn2)c1N(C)C + hydrogen atom ([H]), 407.8
C-O: methoxy radical (C[O]) + CN(C)c1[c]cccc1Sc1cscn1, 409.3
C-H: COc1cccc(Sc2cs[c]n2)c1N(C)C + hydrogen atom ([H]), 465.2
C-H: COc1[c]ccc(Sc2cscn2)c1N(C)C + hydrogen atom ([H]), 467.5
C-H: COc1c[c]cc(Sc2cscn2)c1N(C)C + hydrogen atom ([H]), 471.4
C-H: COc1cc[c]c(Sc2cscn2)c1N(C)C + hydrogen atom ([H]), 476.5
C-H: COc1cccc(Sc2[c]scn2)c1N(C)C + hydrogen atom ([H]), 499.8